Enthalpies of isomers (calculated, gas phase, 298.15 K)

C12H14N2 (±1 kJ/mol)

isomer,enthalpy above the lowest of these (kJ/mol)
C=C(C)/N=C/C=C/c1ccc(N)cc1,0
C=C(C)/N=C\C=C\c1ccc(N)cc1,10
C=C(C)/N=C/C=C\c1ccc(N)cc1,13
C=C(C)/N=C\C=C/c1ccc(N)cc1,23

C12H13F3 (±1 kJ/mol)

isomer,enthalpy above the lowest of these (kJ/mol)
CC/C=C/Cc1ccc(C(F)(F)F)cc1,0
CC/C=C\Cc1ccc(C(F)(F)F)cc1,5

C13H11N5S2 (±1.3 kJ/mol)

isomer,enthalpy above the lowest of these (kJ/mol)
C(=C\c1ncnn1CSc1ccccc1)/c1ncsn1,0
C(=C/c1ncnn1CSc1ccccc1)/c1ncsn1,24

C10H18O2 (±0.9 kJ/mol)

isomer,enthalpy above the lowest of these (kJ/mol)
C=C(CO/C=C\OC)C(C)(C)C,0
C=C(CO/C=C/OC)C(C)(C)C,2

C12H16O2 (±3 kJ/mol)

isomer,enthalpy above the lowest of these (kJ/mol)
CC(C)C[C@H](C=O)Oc1ccccc1,0
COc1ccc(C[C@H](C)CC=O)cc1,4
CCC[C@H](C=O)c1ccc(OC)cc1,7
COC[C@H](C=O)Cc1ccc(C)cc1,15
COC[C@H](C=O)CCc1ccccc1,25

C15H9F3 (±3 kJ/mol)

isomer,enthalpy above the lowest of these (kJ/mol)
C#Cc1ccc(-c2ccc(C(F)(F)F)cc2)cc1,0
C#Cc1cccc(-c2ccc(C(F)(F)F)cc2)c1,1

C10H14O4 (±3 kJ/mol)

isomer,enthalpy above the lowest of these (kJ/mol)
CC(C)COC(=O)OCc1ccco1,0
COCC(=O)O[C@H](C)Cc1ccco1,59
C#CCCC(=O)O[C@H](C)CC(=O)OC,75

C10H10N4OS (±3 kJ/mol)

isomer,enthalpy above the lowest of these (kJ/mol)
Cc1cc2nc(C(N)=O)c(N)nc2cc1S,0
CCOc1cnsc1/C=N/c1ncccn1,267
c1cnc2c(n1)CC[C@H](Sc1cnon1)C2,376